# Electron affinities of radicals, calculated (isolated molecules, 298.15 K, from a machine-learned potential, ±3 kJ/mol)

radical                             anion                                electron affinity (kJ/mol)
COC(=O)[CH]C(=O)Nc1cccc(CO)c1       COC(=O)[CH-]C(=O)Nc1cccc(CO)c1       298
COC(=O)CC(=O)[N]c1cccc(CO)c1        COC(=O)CC(=O)[N-]c1cccc(CO)c1        300
COC(=O)CC(=O)Nc1cccc(C[O])c1        COC(=O)CC(=O)Nc1cccc(C[O-])c1        219
CN(C)C[N]S(=O)(=O)Cc1ccccc1         CN(C)C[N-]S(=O)(=O)Cc1ccccc1         309
CN(C)CNS(=O)(=O)[CH]c1ccccc1        CN(C)CNS(=O)(=O)[CH-]c1ccccc1        224
[C]#CCC(=O)C=CCCN                   [C-]#CCC(=O)C=CCCN                   337
C#C[CH]C(=O)C=CCCN                  C#C[CH-]C(=O)C=CCCN                  224
C#CCC(=O)C=CCC[NH]                  C#CCC(=O)C=CCC[NH-]                  126
C=CN1CCC(C(C)(C)C)[CH]C1=O          C=CN1CCC(C(C)(C)C)[CH-]C1=O          173
COC=Cc1ccc([NH])cc1                 COC=Cc1ccc([NH-])cc1                 158
CSc1cccc(S(=O)(=O)[N]CNC(C)=O)c1    CSc1cccc(S(=O)(=O)[N-]CNC(C)=O)c1    358
CSc1cccc(S(=O)(=O)NC[N]C(C)=O)c1    CSc1cccc(S(=O)(=O)NC[N-]C(C)=O)c1    347
[CH2]C(=O)NCNS(=O)(=O)c1cccc(SC)c1  [CH2-]C(=O)NCNS(=O)(=O)c1cccc(SC)c1  231